Binding of pairs of molecules, calculated (isolated molecules, best geometry found, against the relaxed molecules far apart, from a machine-learned potential, ±0.4 kJ/mol)

pair,binding energy (kJ/mol),closest contact
CO[SiH2]C=O with CC(N)=O,43.9,O···H 1.93 Å
C[C@@H](S)Cl with C=C,12.2,H···H 2.53 Å

20
CO[SiH2]C=O and CC(N)=O, binding energy 43.9 kJ/mol
C 2.6223 -0.2008 -2.5123
O 1.6551 -1.1905 -2.2214
Si 0.5343 -0.9631 -1.0279
C -0.5662 0.4365 -1.7347
O -0.5785 1.5792 -1.2982
H 2.1693 0.6712 -2.9901
H 3.3546 -0.6282 -3.1926
H 3.1360 0.1302 -1.6061
H 1.2614 -0.4672 0.1546
H -0.1325 -2.2609 -0.9511
H -1.1727 0.2320 -2.6416
C -1.8381 -0.2898 3.0281
C -1.2339 0.0546 1.6933
N -0.7357 1.2939 1.5523
O -1.2058 -0.7757 0.7858
H -2.9154 -0.3814 2.9032
H -1.4553 -1.2562 3.3440
H -1.6306 0.4560 3.7917
H -0.8246 1.9622 2.2924
H -0.4437 1.5982 0.6305

15
C[C@@H](S)Cl and C=C, binding energy 12.2 kJ/mol
C 1.0501 1.0609 2.2920
C 0.3080 0.4889 1.1034
S -0.7976 -0.8140 1.6639
Cl -0.5703 1.8127 0.2542
H 1.6479 0.2800 2.7596
H 0.3462 1.4543 3.0230
H 1.7027 1.8676 1.9680
H 0.9867 0.0840 0.3601
H -1.0998 -1.2691 0.4426
C 0.0377 -0.6687 -2.4423
C -1.2264 -0.9915 -2.1746
H 0.7208 -1.3801 -2.8845
H 0.4150 0.3232 -2.2345
H -1.9062 -0.2710 -1.7408
H -1.6148 -1.9773 -2.3901